# Bonds broken and formed (computed, gas phase, 298.15 K, bond dissociation enthalpies in kJ/mol, ±2 kJ/mol)

CC(=O)Oc1ncc[nH]1 + Cl → CC(=O)OCl + c1c[nH]cn1
Broken: O-C in CC(=O)Oc1ncc[nH]1 444.0, Cl-H in Cl 431.1
Formed: O-Cl in CC(=O)OCl 196.7, C-H in c1c[nH]cn1 488.9
ΔH = 875.1 - 685.6 = 189.5 kJ/mol

COCNC(=O)C(N)CN + S → NS + COCNC(=O)CCN
Broken: N-C in COCNC(=O)C(N)CN 357.3, S-H in S 380.5
Formed: N-S in NS 278.6, C-H in COCNC(=O)CCN 401.6
ΔH = 737.8 - 680.2 = 57.6 kJ/mol